Bonds broken and formed (calculated, isolated molecules, 298.15 K, bond dissociation enthalpies in kJ/mol, machine-learned potential, ±2 kJ/mol)

N#Cc1ccc(COCOC[SiH3])cc1 + water (O) -> OC[SiH3] + N#Cc1ccc(COCO)cc1; broken C-O in N#Cc1ccc(COCOC[SiH3])cc1 329, O-H in water (O) 496; formed C-O in OC[SiH3] 362, O-H in N#Cc1ccc(COCO)cc1 440; ΔH 825 - 802 = 23 kJ/mol

O=S(=O)(O)OCC=CCCl + hydrogen peroxide (OO) -> O=S(=O)(O)OCO + OC=CCCl; broken C-C in O=S(=O)(O)OCC=CCCl 437, O-O in hydrogen peroxide (OO) 210; formed C-O in O=S(=O)(O)OCO 429, C-O in OC=CCCl 462; ΔH 647 - 891 = -244 kJ/mol